# Vibrations, computed (isolated molecules, harmonic)

## CC(C)(C)CC(=C=O)CN, C8H15NO

Harmonic vibrations (cm^-1): 46, 70, 87, 136, 167, 224, 235, 247, 281, 293, 303, 328, 363, 395, 405, 448, 500, 580, 681, 748, 784, 842, 892, 930, 951, 953, 959, 991, 1048, 1052, 1062, 1155, 1179, 1237, 1244, 1288, 1298, 1325, 1351, 1398, 1400, 1408, 1426, 1444, 1483, 1486, 1493, 1494, 1510, 1514, 1517, 1526, 1650, 2167, 2998, 3021, 3022, 3025, 3031, 3071, 3079, 3096, 3098, 3100, 3103, 3103, 3107, 3499, 3590
Zero-point energy: 6.009 eV
Entropy at 298.15 K (vibrations below 60 cm^-1 counted as 60): 447.8 J/(mol K)
Rotational constants (GHz): 1.605, 0.939, 0.705

## CC(C)(C)CC(=C=O)c1ccc(F)cc1, C13H15FO

Harmonic vibrations (cm^-1): 22, 37, 56, 75, 110, 150, 196, 234, 255, 281, 291, 302, 330, 365, 384, 397, 410, 419, 427, 445, 492, 512, 563, 642, 646, 715, 739, 758, 824, 837, 847, 882, 927, 950, 951, 954, 960, 969, 1018, 1032, 1051, 1071, 1119, 1177, 1186, 1238, 1264, 1273, 1286, 1302, 1315, 1331, 1350, 1398, 1401, 1405, 1429, 1451, 1481, 1486, 1491, 1492, 1512, 1514, 1523, 1553, 1636, 1658, 2162, 3022, 3023, 3027, 3032, 3074, 3096, 3099, 3100, 3105, 3108, 3113, 3171, 3201, 3216, 3217
Zero-point energy: 6.730 eV
Entropy at 298.15 K (vibrations below 60 cm^-1 counted as 60): 507.4 J/(mol K)
Rotational constants (GHz): 0.996, 0.348, 0.287